A relaxed molecule, calculated positions (Å). Atoms in the order of the SMILES, hydrogens last

# CC[C@H](C=O)/C=C/c1ccc(OC)cc1

31
CC[C@H](C=O)/C=C/c1ccc(OC)cc1
C -1.67 -3.05 -2.33
C -2.44 -3.15 -1.02
C -1.58 -2.77 0.18
C -2.30 -3.02 1.49
O -3.46 -3.35 1.59
C -1.17 -1.32 0.17
C 0.09 -0.89 0.32
C 0.55 0.50 0.33
C -0.29 1.59 0.07
C 0.19 2.88 0.09
C 1.54 3.13 0.35
O 1.92 4.43 0.34
C 3.27 4.71 0.62
C 2.40 2.06 0.60
C 1.89 0.76 0.58
H -1.31 -2.03 -2.50
H -0.80 -3.71 -2.33
H -2.30 -3.32 -3.17
H -3.32 -2.51 -1.04
H -2.81 -4.17 -0.88
H -0.67 -3.38 0.21
H -1.68 -2.86 2.40
H -1.98 -0.61 0.03
H 0.87 -1.64 0.46
H -1.34 1.43 -0.14
H -0.46 3.72 -0.11
H 3.37 5.79 0.57
H 3.55 4.37 1.62
H 3.93 4.25 -0.12
H 3.44 2.22 0.81
H 2.56 -0.06 0.78

Bonds of each atom but hydrogen, with their lengths:
C1: C2 1.52, H16 1.09, H17 1.09, H18 1.08
C2: C1 1.52, C3 1.52, H19 1.09, H20 1.09
C3: C2 1.52, C4 1.52, C6 1.51, H21 1.10
C4: C3 1.52, O5 1.21, H22 1.11
O5: C4 1.21
C6: C3 1.51, C7 1.34, H23 1.09
C7: C6 1.34, C8 1.46, H24 1.09
C8: C7 1.46, C9 1.40, C15 1.39
C9: C8 1.40, C10 1.38, H25 1.08
C10: C9 1.38, C11 1.40, H26 1.08
C11: C10 1.40, O12 1.35, C14 1.40
O12: C11 1.35, C13 1.41
C13: O12 1.41, H27 1.09, H28 1.09, H29 1.09
C14: C11 1.40, C15 1.40, H30 1.07
C15: C8 1.39, C14 1.40, H31 1.08

Angles: C1–C2–C3 112°, C2–C3–C4 112°, C2–C3–C6 113°, C4–C3–C6 107°, C3–C4–O5 125°, C3–C6–C7 124°, C6–C7–C8 127°, C7–C8–C9 123°, C7–C8–C15 119°, C9–C8–C15 118°, C8–C9–C10 121°, C9–C10–C11 120°, C10–C11–O12 116°, C10–C11–C14 119°, O12–C11–C14 124°, C11–O12–C13 117°, C11–C14–C15 119°, C8–C15–C14 122°